## Molecules in contact, calculated (gas phase, best geometry found, against the relaxed molecules far apart, ±0.004 eV)

pair: interaction energy (eV); closest contact
- CC/N=N/C with c1ccsc1 (thiophene): -0.149; N···H 2.56 Å